**Computed conformers (isolated molecules, atoms numbered as in the SMILES, hydrogens last, ±0.1 kcal/mol)**

CP(C)[C@H](NC(C)(C)C)C(=O)O

conformer: shape | ΔE (kcal/mol)
1: C1-P2-C4-N5 85°; P2-C4-N5-C6 140°; C4-N5-C6-C7 58°; P2-C4-C10-O11 -76°; C4-C10-O12-H30 7°; hydrogen bond O12-H···N5 1.90 Å | 0.00
2: C1-P2-C4-N5 177°; P2-C4-N5-C6 141°; C4-N5-C6-C7 176°; P2-C4-C10-O11 -80°; C4-C10-O12-H30 7°; hydrogen bond O12-H···N5 1.91 Å | 1.88
3: C1-P2-C4-N5 45°; P2-C4-N5-C6 150°; C4-N5-C6-C7 51°; P2-C4-C10-O11 96°; C4-C10-O12-H30 175° | 2.07
4: C1-P2-C4-N5 50°; P2-C4-N5-C6 139°; C4-N5-C6-C7 -63°; P2-C4-C10-O11 -70°; C4-C10-O12-H30 7°; hydrogen bond O12-H···N5 1.89 Å | 3.18

CP(C)[C@H](NC1CCC1)C(=O)O

1: C1-P2-C4-N5 -172°; P2-C4-N5-C6 144°; C4-N5-C6-C7 177°; P2-C4-C10-O11 -77°; C4-C10-O12-H28 7°; hydrogen bond O12-H···N5 1.92 Å | 0.00
2: C1-P2-C4-N5 43°; P2-C4-N5-C6 164°; C4-N5-C6-C7 -177°; P2-C4-C10-O11 96°; C4-C10-O12-H28 176° | 1.44
3: C1-P2-C4-N5 -78°; P2-C4-N5-C6 135°; C4-N5-C6-C7 175°; P2-C4-C10-O11 -75°; C4-C10-O12-H28 5°; hydrogen bond O12-H···N5 1.90 Å | 2.01
4: C1-P2-C4-N5 -81°; P2-C4-N5-C6 140°; C4-N5-C6-C7 55°; P2-C4-C10-O11 -77°; C4-C10-O12-H28 5°; hydrogen bond O12-H···N5 1.91 Å | 2.07